# Enthalpies of homolysis, calculated (gas phase, 298.15 K, machine-learned potential, ±1.9 kJ/mol)

## C#CCC(CCN)=NC

bond: radicals formed, enthalpy of homolysis (kJ/mol)
C-C: [C]#C + [CH2]C(CCN)=NC, 479.5
C-C: C#C[CH2] + CN=[C]CCN, 310.8
C-C: C#CC[C]=NC + [CH2]CN, 373.5
C-C: C#CCC([CH2])=NC + [CH2]N, 303.4
C-N: C#CCC(C[CH2])=NC + amino radical ([NH2]), 363.0
C-N: C#CCC(=[N])CCN + methyl radical ([CH3]), 302.5
C-H: [C]#CCC(CCN)=NC + hydrogen atom ([H]), 559.3
C-H: C#C[CH]C(CCN)=NC + hydrogen atom ([H]), 344.9
C-H: C#CCC([CH]CN)=NC + hydrogen atom ([H]), 374.7
C-H: C#CCC(C[CH]N)=NC + hydrogen atom ([H]), 385.2
N-H: C#CCC(CC[NH])=NC + hydrogen atom ([H]), 424.8
C-H: C#CCC(CCN)=N[CH2] + hydrogen atom ([H]), 369.8

## CC#CC1=NCCO1

C-C: methyl radical ([CH3]) + [C]#CC1=NCCO1, 535.1
C-C: [C]#CC + [C]1=NCCO1, 581.2
C-H: [CH2]C#CC1=NCCO1 + hydrogen atom ([H]), 376.2
C-H: CC#CC1=N[CH]CO1 + hydrogen atom ([H]), 350.7
C-H: CC#CC1=NC[CH]O1 + hydrogen atom ([H]), 398.1

## OC1CCCC1O

C-O: hydroxyl radical ([OH]) + OC1[CH]CCC1, 394.8
O-H: [O]C1CCCC1O + hydrogen atom ([H]), 436.0
C-H: O[C]1CCCC1O + hydrogen atom ([H]), 393.6
C-H: OC1[CH]CCC1O + hydrogen atom ([H]), 408.7
C-H: OC1C[CH]CC1O + hydrogen atom ([H]), 404.9

## CC#CCS(=O)(=O)O

C-C: methyl radical ([CH3]) + [C]#CCS(=O)(=O)O, 533.6
C-C: [C]#CC + [CH2]S(=O)(=O)O, 525.1
C-S: [CH2]C#CC + O=[S](=O)O, 273.7
O-S: CC#CC[S](=O)=O + hydroxyl radical ([OH]), 377.3
C-H: [CH2]C#CCS(=O)(=O)O + hydrogen atom ([H]), 383.4
C-H: CC#C[CH]S(=O)(=O)O + hydrogen atom ([H]), 379.1
O-H: CC#CCS([O])(=O)=O + hydrogen atom ([H]), 457.0

## CSSCN

C-S: methyl radical ([CH3]) + NCS[S], 245.3
S-S: C[S] + NC[S], 275.3
C-S: CS[S] + [CH2]N, 227.3
C-N: [CH2]SSC + amino radical ([NH2]), 346.0
C-H: [CH2]SSCN + hydrogen atom ([H]), 398.5
C-H: CSS[CH]N + hydrogen atom ([H]), 372.4
N-H: CSSC[NH] + hydrogen atom ([H]), 424.1

## C=COCC(=C)SC

C-O: vinyl radical ([CH]=C) + C=C(C[O])SC, 421.1
C-O: C=C[O] + [CH2]C(=C)SC, 214.1
C-C: [CH2]OC=C + C=[C]SC, 380.8
C-S: C=[C]COC=C + C[S], 348.2
C-S: C=COCC(=C)[S] + methyl radical ([CH3]), 276.2
C-H: [CH]=COCC(=C)SC + hydrogen atom ([H]), 470.9
C-H: C=[C]OCC(=C)SC + hydrogen atom ([H]), 458.9
C-H: C=CO[CH]C(=C)SC + hydrogen atom ([H]), 351.4
C-H: [CH]=C(COC=C)SC + hydrogen atom ([H]), 464.1
C-H: [CH2]SC(=C)COC=C + hydrogen atom ([H]), 394.1